Conformers of CS(=O)(=O)CC(=N)OCc1ccc(F)cc1 (computed, isolated molecules, atoms numbered as in the SMILES, hydrogens last, ±0.1 kcal/mol)

{"conformer": "1", "shape": "C1-S2-C5-C6 -53°; S2-C5-C6-N7 -62°; C5-C6-O8-C9 -169°; C6-O8-C9-C10 81°; O8-C9-C10-C11 -102°", "relative_energy_kcal_per_mol": 0.00}
{"conformer": "2", "shape": "C1-S2-C5-C6 -58°; S2-C5-C6-N7 -54°; C5-C6-O8-C9 178°; C6-O8-C9-C10 -86°; O8-C9-C10-C11 -80°; hydrogen bond N7-H···O4 2.29 Å", "relative_energy_kcal_per_mol": 1.45}
{"conformer": "3", "shape": "C1-S2-C5-C6 69°; S2-C5-C6-N7 -85°; C5-C6-O8-C9 -178°; C6-O8-C9-C10 69°; O8-C9-C10-C11 34°", "relative_energy_kcal_per_mol": 1.62}
{"conformer": "4", "shape": "C1-S2-C5-C6 58°; S2-C5-C6-N7 51°; C5-C6-O8-C9 -178°; C6-O8-C9-C10 -179°; O8-C9-C10-C11 108°; hydrogen bond N7-H···O3 2.28 Å", "relative_energy_kcal_per_mol": 1.79}
{"conformer": "5", "shape": "C1-S2-C5-C6 74°; S2-C5-C6-N7 -88°; C5-C6-O8-C9 -163°; C6-O8-C9-C10 161°; O8-C9-C10-C11 -52°", "relative_energy_kcal_per_mol": 2.60}